**Conformers of O=C1NC(=O)[C@H](c2ccc([N+](=O)[O-])cc2)[C@H]1CO, computed (gas phase, atoms numbered as in the SMILES, hydrogens last, from a machine-learned potential, ±0.1 kcal/mol)**

conformer	shape	energy above the lowest (kcal/mol)
1	C4-C6-C7-C8 142°; C9-C10-N11-O12 0°; C6-C16-C17-O18 60°; C16-C17-O18-H28 81°	0.00
2	C4-C6-C7-C8 -39°; C9-C10-N11-O12 -180°; C6-C16-C17-O18 50°; C16-C17-O18-H28 158°	0.77
3	C4-C6-C7-C8 -17°; C9-C10-N11-O12 179°; C6-C16-C17-O18 -62°; C16-C17-O18-H28 -177°	1.72
4	C4-C6-C7-C8 -39°; C9-C10-N11-O12 -1°; C6-C16-C17-O18 -61°; C16-C17-O18-H28 -174°	1.88